Calculated effects of one substituent (isolated molecules, 298.15 K, machine-learned potential, ±2 kJ/mol):

Bond dissociation enthalpy

{"substituent": "trifluoromethyl", "molecule": "CC(=O)Oc1cc(C(F)(F)F)n[nH]1", "product": "CC(=O)Oc1[c]c(C(F)(F)F)n[nH]1 + [H]", "bond_dissociation_enthalpy_kj_per_mol": 514}
{"substituent": "trifluoromethoxy", "molecule": "CC(=O)Oc1cc(OC(F)(F)F)n[nH]1", "product": "CC(=O)Oc1[c]c(OC(F)(F)F)n[nH]1 + [H]", "bond_dissociation_enthalpy_kj_per_mol": 514}
{"substituent": "dimethylamino", "molecule": "CC(=O)Oc1cc(N(C)C)n[nH]1", "product": "CC(=O)Oc1[c]c(N(C)C)n[nH]1 + [H]", "bond_dissociation_enthalpy_kj_per_mol": 506}
{"substituent": "benzyl", "molecule": "CC(=O)Oc1cc(Cc2ccccc2)n[nH]1", "product": "CC(=O)Oc1[c]c(Cc2ccccc2)n[nH]1 + [H]", "bond_dissociation_enthalpy_kj_per_mol": 508}
{"substituent": "nitro", "molecule": "CC(=O)Oc1cc([N+](=O)[O-])n[nH]1", "product": "CC(=O)Oc1[c]c([N+](=O)[O-])n[nH]1 + [H]", "bond_dissociation_enthalpy_kj_per_mol": 518}
{"substituent": "chloro", "molecule": "CC(=O)Oc1cc(Cl)n[nH]1", "product": "CC(=O)Oc1[c]c(Cl)n[nH]1 + [H]", "bond_dissociation_enthalpy_kj_per_mol": 514}
{"substituent": "phenyl", "molecule": "CC(=O)Oc1cc(-c2ccccc2)n[nH]1", "product": "CC(=O)Oc1[c]c(-c2ccccc2)n[nH]1 + [H]", "bond_dissociation_enthalpy_kj_per_mol": 506}
{"substituent": "tert-butyl", "molecule": "CC(=O)Oc1cc(C(C)(C)C)n[nH]1", "product": "CC(=O)Oc1[c]c(C(C)(C)C)n[nH]1 + [H]", "bond_dissociation_enthalpy_kj_per_mol": 506}

{"substituent": "acetoxy", "molecule": "CC(=O)Oc1cccc(NC(=O)CCN)c1", "product": "CC(=O)Oc1[c]c(NC(=O)CCN)ccc1 + [H]", "bond_dissociation_enthalpy_kj_per_mol": 481}
{"substituent": "formyl", "molecule": "NCCC(=O)Nc1cccc(C=O)c1", "product": "NCCC(=O)Nc1[c]c(C=O)ccc1 + [H]", "bond_dissociation_enthalpy_kj_per_mol": 476}
{"substituent": "isopropyl", "molecule": "CC(C)c1cccc(NC(=O)CCN)c1", "product": "CC(C)c1[c]c(NC(=O)CCN)ccc1 + [H]", "bond_dissociation_enthalpy_kj_per_mol": 470}
{"substituent": "methylthio", "molecule": "CSc1cccc(NC(=O)CCN)c1", "product": "CSc1[c]c(NC(=O)CCN)ccc1 + [H]", "bond_dissociation_enthalpy_kj_per_mol": 468}
{"substituent": "methyl", "molecule": "Cc1cccc(NC(=O)CCN)c1", "product": "Cc1[c]c(NC(=O)CCN)ccc1 + [H]", "bond_dissociation_enthalpy_kj_per_mol": 474}
{"substituent": "vinyl", "molecule": "C=Cc1cccc(NC(=O)CCN)c1", "product": "C=Cc1[c]c(NC(=O)CCN)ccc1 + [H]", "bond_dissociation_enthalpy_kj_per_mol": 470}
{"substituent": "ethyl", "molecule": "CCc1cccc(NC(=O)CCN)c1", "product": "CCc1[c]c(NC(=O)CCN)ccc1 + [H]", "bond_dissociation_enthalpy_kj_per_mol": 473}
{"substituent": "mercapto", "molecule": "NCCC(=O)Nc1cccc(S)c1", "product": "NCCC(=O)Nc1[c]c(S)ccc1 + [H]", "bond_dissociation_enthalpy_kj_per_mol": 473}

Deprotonation enthalpy

{"substituent": "amino", "molecule": "CC(=O)c1cccc2cc(N)[nH]c12", "product": "CC(=O)c1cccc2cc(N)[n-]c12", "deprotonation_enthalpy_kj_per_mol": 1438}
{"substituent": "nitro", "molecule": "CC(=O)c1cccc2cc([N+](=O)[O-])[nH]c12", "product": "CC(=O)c1cccc2cc([N+](=O)[O-])[n-]c12", "deprotonation_enthalpy_kj_per_mol": 1379}
{"substituent": "methylsulfonyl", "molecule": "CC(=O)c1cccc2cc(S(C)(=O)=O)[nH]c12", "product": "CC(=O)c1cccc2cc(S(C)(=O)=O)[n-]c12", "deprotonation_enthalpy_kj_per_mol": 1383}
{"substituent": "carboxy", "molecule": "CC(=O)c1cccc2cc(C(=O)O)[nH]c12", "product": "CC(=O)c1cccc2cc(C(=O)O)[n-]c12", "deprotonation_enthalpy_kj_per_mol": 1413}
{"substituent": "phenyl", "molecule": "CC(=O)c1cccc2cc(-c3ccccc3)[nH]c12", "product": "CC(=O)c1cccc2cc(-c3ccccc3)[n-]c12", "deprotonation_enthalpy_kj_per_mol": 1425}
{"substituent": "methyl", "molecule": "CC(=O)c1cccc2cc(C)[nH]c12", "product": "CC(=O)c1cccc2cc(C)[n-]c12", "deprotonation_enthalpy_kj_per_mol": 1451}
{"substituent": "ethyl", "molecule": "CCc1cc2cccc(C(C)=O)c2[nH]1", "product": "CCc1cc2cccc(C(C)=O)c2[n-]1", "deprotonation_enthalpy_kj_per_mol": 1448}
{"substituent": "mercapto", "molecule": "CC(=O)c1cccc2cc(S)[nH]c12", "product": "CC(=O)c1cccc2cc(S)[n-]c12", "deprotonation_enthalpy_kj_per_mol": 1422}